**Conformers (computed, gas phase, atoms numbered as in the SMILES, hydrogens last, from a machine-learned potential, ±0.4 kJ/mol)**

**COCC(=O)N(C)Cc1ccc(Cl)cc1**

conformer	shape	ΔE (kJ/mol)
1	C1-O2-C3-C4 62°; O2-C3-C4-O5 -120°; C3-C4-N6-C7 -5°; C4-N6-C8-C9 92°; N6-C8-C9-C10 -77°	0.0
2	C1-O2-C3-C4 -65°; O2-C3-C4-O5 127°; C3-C4-N6-C7 -13°; C4-N6-C8-C9 95°; N6-C8-C9-C10 109°	0.1
3	C1-O2-C3-C4 -65°; O2-C3-C4-O5 126°; C3-C4-N6-C7 -14°; C4-N6-C8-C9 94°; N6-C8-C9-C10 102°	0.2
4	C1-O2-C3-C4 67°; O2-C3-C4-O5 -122°; C3-C4-N6-C7 179°; C4-N6-C8-C9 -132°; N6-C8-C9-C10 68°	3.7
5	C1-O2-C3-C4 -73°; O2-C3-C4-O5 129°; C3-C4-N6-C7 -179°; C4-N6-C8-C9 118°; N6-C8-C9-C10 159°	4.0

**COCC(=O)N(C)Cc1ccccc1**

conformer	shape	ΔE (kJ/mol)
1	C1-O2-C3-C4 62°; O2-C3-C4-O5 -121°; C3-C4-N6-C7 -5°; C4-N6-C8-C9 94°; N6-C8-C9-C10 102°	0.0
2	C1-O2-C3-C4 61°; O2-C3-C4-O5 -120°; C3-C4-N6-C7 -4°; C4-N6-C8-C9 96°; N6-C8-C9-C10 104°	0.0
3	C1-O2-C3-C4 -65°; O2-C3-C4-O5 129°; C3-C4-N6-C7 -13°; C4-N6-C8-C9 99°; N6-C8-C9-C10 112°	0.3
4	C1-O2-C3-C4 -66°; O2-C3-C4-O5 118°; C3-C4-N6-C7 -6°; C4-N6-C8-C9 -120°; N6-C8-C9-C10 -137°	2.9
5	C1-O2-C3-C4 -68°; O2-C3-C4-O5 122°; C3-C4-N6-C7 -179°; C4-N6-C8-C9 132°; N6-C8-C9-C10 117°	3.1

**COCCC(=O)N(C)CCC(=O)O**

conformer	shape	ΔE (kJ/mol)
1	C1-O2-C3-C4 -178°; O2-C3-C4-C5 67°; C3-C4-C5-O6 83°; C4-C5-N7-C8 6°; C5-N7-C9-C10 71°; hydrogen bond O13-H···O6 1.74 Å	0.0
2	C1-O2-C3-C4 -180°; O2-C3-C4-C5 179°; C3-C4-C5-O6 -1°; C4-C5-N7-C8 10°; C5-N7-C9-C10 -77°	1.9
3	C1-O2-C3-C4 -180°; O2-C3-C4-C5 -179°; C3-C4-C5-O6 -2°; C4-C5-N7-C8 6°; C5-N7-C9-C10 -72°; hydrogen bond O13-H···O6 1.75 Å	2.1
4	C1-O2-C3-C4 -169°; O2-C3-C4-C5 75°; C3-C4-C5-O6 21°; C4-C5-N7-C8 -7°; C5-N7-C9-C10 80°	4.6
5	C1-O2-C3-C4 179°; O2-C3-C4-C5 179°; C3-C4-C5-O6 2°; C4-C5-N7-C8 180°; C5-N7-C9-C10 87°	4.8

**COCCC(=O)N(C)CN**

conformer	shape	ΔE (kJ/mol)
1	C1-O2-C3-C4 -177°; O2-C3-C4-C5 69°; C3-C4-C5-O6 63°; C4-C5-N7-C8 176°; C5-N7-C9-N10 79°; hydrogen bond N10-H···O2 2.16 Å	0.0
2	C1-O2-C3-C4 176°; O2-C3-C4-C5 -68°; C3-C4-C5-O6 -73°; C4-C5-N7-C8 -14°; C5-N7-C9-N10 75°	4.2
3	C1-O2-C3-C4 -180°; O2-C3-C4-C5 -180°; C3-C4-C5-O6 8°; C4-C5-N7-C8 -20°; C5-N7-C9-N10 77°	7.5
4	C1-O2-C3-C4 176°; O2-C3-C4-C5 -69°; C3-C4-C5-O6 -74°; C4-C5-N7-C8 177°; C5-N7-C9-N10 102°	7.7
5	C1-O2-C3-C4 178°; O2-C3-C4-C5 178°; C3-C4-C5-O6 -3°; C4-C5-N7-C8 177°; C5-N7-C9-N10 90°	8.3

**COCCN(C)C(=O)CB(O)O**

conformer	shape	ΔE (kJ/mol)
1	C1-O2-C3-C4 176°; O2-C3-C4-N5 -64°; C3-C4-N5-C6 93°; C4-N5-C7-O8 3°; N5-C7-C9-B10 167°; hydrogen bond O11-H···O8 1.77 Å	0.0
2	C1-O2-C3-C4 -172°; O2-C3-C4-N5 67°; C3-C4-N5-C6 79°; C4-N5-C7-O8 162°; N5-C7-C9-B10 117°; hydrogen bond O12-H···O8 1.97 Å	12.0
3	C1-O2-C3-C4 78°; O2-C3-C4-N5 53°; C3-C4-N5-C6 67°; C4-N5-C7-O8 -15°; N5-C7-C9-B10 -80°; hydrogen bond O11-H···O2 1.85 Å	16.0
4	C1-O2-C3-C4 -77°; O2-C3-C4-N5 -45°; C3-C4-N5-C6 103°; C4-N5-C7-O8 -13°; N5-C7-C9-B10 -76°; hydrogen bond O11-H···O2 1.89 Å	26.0

**COCCN(C)C(=O)CBr**

conformer	shape	ΔE (kJ/mol)
1	C1-O2-C3-C4 176°; O2-C3-C4-N5 -65°; C3-C4-N5-C6 91°; C4-N5-C7-O8 -5°; N5-C7-C9-Br10 -76°	0.0
2	C1-O2-C3-C4 176°; O2-C3-C4-N5 -67°; C3-C4-N5-C6 -76°; C4-N5-C7-O8 -169°; N5-C7-C9-Br10 72°	0.1
3	C1-O2-C3-C4 178°; O2-C3-C4-N5 -63°; C3-C4-N5-C6 88°; C4-N5-C7-O8 -2°; N5-C7-C9-Br10 77°	1.1
4	C1-O2-C3-C4 178°; O2-C3-C4-N5 -73°; C3-C4-N5-C6 69°; C4-N5-C7-O8 174°; N5-C7-C9-Br10 77°	6.2